Effects of one substituent, computed (isolated molecules, 298.15 K, ±0.02 eV)

Bond dissociation enthalpy:

substituent	molecule	product	bond dissociation enthalpy (eV)
tert-butyl	Cc1cc2ccc(C(C)(C)C)cc2o1	Cc1cc2ccc(C(C)(C)C)[c]c2o1 + [H]	4.927
dimethylamino	Cc1cc2ccc(N(C)C)cc2o1	Cc1cc2ccc(N(C)C)[c]c2o1 + [H]	4.936
methylthio	CSc1ccc2cc(C)oc2c1	CSc1[c]c2oc(C)cc2cc1 + [H]	4.938
acetyl	CC(=O)c1ccc2cc(C)oc2c1	CC(=O)c1[c]c2oc(C)cc2cc1 + [H]	4.948
isopropyl	Cc1cc2ccc(C(C)C)cc2o1	Cc1cc2ccc(C(C)C)[c]c2o1 + [H]	4.957
cyclopropyl	Cc1cc2ccc(C3CC3)cc2o1	Cc1cc2ccc(C3CC3)[c]c2o1 + [H]	4.965
aminomethyl	Cc1cc2ccc(CN)cc2o1	Cc1cc2ccc(CN)[c]c2o1 + [H]	4.975
ethyl	CCc1ccc2cc(C)oc2c1	CCc1[c]c2oc(C)cc2cc1 + [H]	4.978
H	Cc1cc2ccccc2o1	Cc1cc2ccc[c]c2o1 + [H]	4.981
phenyl	Cc1cc2ccc(-c3ccccc3)cc2o1	Cc1cc2ccc(-c3ccccc3)[c]c2o1 + [H]	4.981
mercapto	Cc1cc2ccc(S)cc2o1	Cc1cc2ccc(S)[c]c2o1 + [H]	4.989
methoxy	COc1ccc2cc(C)oc2c1	COc1[c]c2oc(C)cc2cc1 + [H]	4.992
amino	Cc1cc2ccc(N)cc2o1	Cc1cc2ccc(N)[c]c2o1 + [H]	5.014
formyl	Cc1cc2ccc(C=O)cc2o1	Cc1cc2ccc(C=O)[c]c2o1 + [H]	5.021
methoxycarbonyl	COC(=O)c1ccc2cc(C)oc2c1	COC(=O)c1[c]c2oc(C)cc2cc1 + [H]	5.028
chloro	Cc1cc2ccc(Cl)cc2o1	Cc1cc2ccc(Cl)[c]c2o1 + [H]	5.061
cyano	Cc1cc2ccc(C#N)cc2o1	Cc1cc2ccc(C#N)[c]c2o1 + [H]	5.065
methylsulfonyl	Cc1cc2ccc(S(C)(=O)=O)cc2o1	Cc1cc2ccc(S(C)(=O)=O)[c]c2o1 + [H]	5.066
acetoxy	CC(=O)Oc1ccc2cc(C)oc2c1	CC(=O)Oc1[c]c2oc(C)cc2cc1 + [H]	5.077
nitro	Cc1cc2ccc([N+](=O)[O-])cc2o1	Cc1cc2ccc([N+](=O)[O-])[c]c2o1 + [H]	5.111

Deprotonation enthalpy:

substituent	molecule	product	deprotonation enthalpy (eV)
nitro	O=C(NCBr)NC[N+](=O)[O-]	O=C(N[CH-][N+](=O)[O-])NCBr	14.607
formyl	O=CCNC(=O)NCBr	O=C[CH-]NC(=O)NCBr	14.661
acetyl	CC(=O)CNC(=O)NCBr	CC(=O)[CH-]NC(=O)NCBr	14.820
carboxy	O=C(O)CNC(=O)NCBr	O=C(O)[CH-]NC(=O)NCBr	14.998
cyano	N#CCNC(=O)NCBr	N#C[CH-]NC(=O)NCBr	15.088
methylsulfonyl	CS(=O)(=O)CNC(=O)NCBr	CS(=O)(=O)[CH-]NC(=O)NCBr	15.102
methoxycarbonyl	COC(=O)CNC(=O)NCBr	COC(=O)[CH-]NC(=O)NCBr	15.168
carbamoyl	NC(=O)CNC(=O)NCBr	NC(=O)[CH-]NC(=O)NCBr	15.333

substituent	molecule	product	deprotonation enthalpy (eV)
carboxy	O=C(O)N1CCC([N+](=O)[O-])CC1=O	O=C(O)N1CCC([N+](=O)[O-])[CH-]C1=O	14.378
cyano	N#CN1CCC([N+](=O)[O-])CC1=O	N#CN1CCC([N+](=O)[O-])[CH-]C1=O	14.645
nitro	O=C1CC([N+](=O)[O-])CCN1[N+](=O)[O-]	O=C1[CH-]C([N+](=O)[O-])CCN1[N+](=O)[O-]	14.668
formyl	O=CN1CCC([N+](=O)[O-])CC1=O	O=CN1CCC([N+](=O)[O-])[CH-]C1=O	14.734
acetyl	CC(=O)N1CCC([N+](=O)[O-])CC1=O	CC(=O)N1CCC([N+](=O)[O-])[CH-]C1=O	14.847
trifluoromethyl	O=C1CC([N+](=O)[O-])CCN1C(F)(F)F	O=C1[CH-]C([N+](=O)[O-])CCN1C(F)(F)F	14.916
acetoxy	CC(=O)ON1CCC([N+](=O)[O-])CC1=O	CC(=O)ON1CCC([N+](=O)[O-])[CH-]C1=O	14.988
methoxycarbonyl	COC(=O)N1CCC([N+](=O)[O-])CC1=O	COC(=O)N1CCC([N+](=O)[O-])[CH-]C1=O	15.002
hydroxy	O=C1CC([N+](=O)[O-])CCN1O	O=C1[CH-]C([N+](=O)[O-])CCN1O	15.134
vinyl	C=CN1CCC([N+](=O)[O-])CC1=O	C=CN1CCC([N+](=O)[O-])[CH-]C1=O	15.138
phenyl	O=C1CC([N+](=O)[O-])CCN1c1ccccc1	O=C1[CH-]C([N+](=O)[O-])CCN1c1ccccc1	15.169
hydroxymethyl	O=C1CC([N+](=O)[O-])CCN1CO	O=C1[CH-]C([N+](=O)[O-])CCN1CO	15.182
methylthio	CSN1CCC([N+](=O)[O-])CC1=O	CSN1CCC([N+](=O)[O-])[CH-]C1=O	15.209
amino	NN1CCC([N+](=O)[O-])CC1=O	NN1CCC([N+](=O)[O-])[CH-]C1=O	15.335
benzyl	O=C1CC([N+](=O)[O-])CCN1Cc1ccccc1	O=C1[CH-]C([N+](=O)[O-])CCN1Cc1ccccc1	15.335
aminomethyl	NCN1CCC([N+](=O)[O-])CC1=O	NCN1CCC([N+](=O)[O-])[CH-]C1=O	15.359
dimethylamino	CN(C)N1CCC([N+](=O)[O-])CC1=O	CN(C)N1CCC([N+](=O)[O-])[CH-]C1=O	15.371
methyl	CN1CCC([N+](=O)[O-])CC1=O	CN1CCC([N+](=O)[O-])[CH-]C1=O	15.483
ethyl	CCN1CCC([N+](=O)[O-])CC1=O	CCN1CCC([N+](=O)[O-])[CH-]C1=O	15.497
H	O=C1CC([N+](=O)[O-])CCN1	O=C1[CH-]C([N+](=O)[O-])CCN1	15.510